Calculated forces (±0.2 kcal/mol/Å), one bond to hydrogen stretched or pressed. Atoms in the order of the SMILES, hydrogens last

molecule                         bond     relaxed length (Å)  length (Å)  force on H, away from its neighbour (kcal/mol/Å)  energy above the relaxed shape (kcal/mol)
CO/C=C/[C@@H](O)C1CC1            C1–H10   1.085               1.194       -63.2                                             3.8
COc1ccc(/C=C\C=C\B(O)O)cc1       C15–H28  1.079               0.948       157.2                                             9.0
CC(=O)CC[C@@H](CO)N(C)C          C1–H14   1.090               1.307       -91.0                                             12.2
N#C[C@@H]1CC[C@@H](Oc2ccccc2)C1  C4–H17   1.089               1.416       -102.0                                            22.6